## Computed bond dissociation enthalpy by substituent (gas phase, 298.15 K, from a machine-learned potential, ±0.6 kcal/mol)

| substituent | molecule | product | bond dissociation enthalpy (kcal/mol) |
| --- | --- | --- | --- |
| mercapto | FC(F)(F)c1cccc(NCS)c1 | FC(F)(F)c1cc[c]c(NCS)c1 + [H] | 112.7 |
| aminomethyl | NCCNc1cccc(C(F)(F)F)c1 | NCCNc1[c]ccc(C(F)(F)F)c1 + [H] | 112.9 |
| ethyl | CCCNc1cccc(C(F)(F)F)c1 | CCCNc1[c]ccc(C(F)(F)F)c1 + [H] | 113.0 |
| dimethylamino | CN(C)CNc1cccc(C(F)(F)F)c1 | CN(C)CNc1[c]ccc(C(F)(F)F)c1 + [H] | 113.3 |
| methoxy | COCNc1cccc(C(F)(F)F)c1 | COCNc1[c]ccc(C(F)(F)F)c1 + [H] | 113.6 |